Bond dissociation enthalpies, computed (gas phase, 298.15 K, from a machine-learned potential, ±1.9 kJ/mol):

**O=CC=NCCc1ccccc1**

bond: radicals formed; bond dissociation enthalpy (kJ/mol)
C-C: [CH2]N=CC=O + [CH2]c1ccccc1; 263.0
C-N: [N]=CC=O + [CH2]Cc1ccccc1; 330.3
C-H: O=CC=N[CH]Cc1ccccc1 + [H]; 341.1
C-C: [CH]=O + [CH]=NCCc1ccccc1; 349.3
C-H: O=CC=NC[CH]c1ccccc1 + [H]; 377.8
C-H: O=[C]C=NCCc1ccccc1 + [H]; 386.0
C-H: O=C[C]=NCCc1ccccc1 + [H]; 401.4
C-C: [CH2]CN=CC=O + [c]1ccccc1; 436.3
C-H: O=CC=NCCc1[c]cccc1 + [H]; 470.4
C-H: O=CC=NCCc1c[c]ccc1 + [H]; 471.2
C-H: O=CC=NCCc1cc[c]cc1 + [H]; 472.9

**CC(C)CC=CS(C)(=O)=O**

C-S: CC(C)CC=C[S](=O)=O + [CH3]; 300.3
C-C: C[CH]C + [CH2]C=CS(C)(=O)=O; 311.7
C-S: [CH]=CCC(C)C + C[S](=O)=O; 344.6
C-H: CC(C)[CH]C=CS(C)(=O)=O + [H]; 359.4
C-C: [CH3] + C[CH]CC=CS(C)(=O)=O; 372.6
C-H: C[C](C)CC=CS(C)(=O)=O + [H]; 407.4
C-H: [CH2]C(C)CC=CS(C)(=O)=O + [H]; 426.6
C-C: [CH2]C(C)C + [CH]=CS(C)(=O)=O; 430.6
C-H: [CH2]S(=O)(=O)C=CCC(C)C + [H]; 435.7
C-H: CC(C)C[C]=CS(C)(=O)=O + [H]; 447.3
C-H: CC(C)CC=[C]S(C)(=O)=O + [H]; 467.4

**CCNCSC**

C-S: [CH2]NCC + C[S]; 279.6
C-S: CCNC[S] + [CH3]; 305.8
C-N: CC[NH] + [CH2]SC; 319.5
C-N: [CH2]C + CSC[NH]; 347.7
C-C: [CH3] + [CH2]NCSC; 348.4
C-H: CCN[CH]SC + [H]; 373.8
C-H: C[CH]NCSC + [H]; 387.1
C-H: [CH2]SCNCC + [H]; 389.6
N-H: CC[N]CSC + [H]; 397.3
C-H: [CH2]CNCSC + [H]; 425.0

**[C-]#[N+]CC(C)=O**

C-C: [C-]#[N+][CH2] + C[C]=O; 316.7
C-C: [C-]#[N+]C[C]=O + [CH3]; 365.1
C-H: [C-]#[N+][CH]C(C)=O + [H]; 367.4
C-H: [C-]#[N+]CC([CH2])=O + [H]; 400.8

**C=CC(CC(=O)O)OCC=Cc1ccco1**

C-O: C=CC([O])CC(=O)O + [CH2]C=Cc1ccco1; 277.9
C-C: C=C[CH]OCC=Cc1ccco1 + [CH2]C(=O)O; 284.6
C-O: C=C[CH]CC(=O)O + [O]CC=Cc1ccco1; 301.9
C-H: C=CC(CC(=O)O)O[CH]C=Cc1ccco1 + [H]; 317.6
C-H: C=C[C](CC(=O)O)OCC=Cc1ccco1 + [H]; 344.6
C-C: [CH2]C(C=C)OCC=Cc1ccco1 + O=[C]O; 390.3
C-H: C=CC([CH]C(=O)O)OCC=Cc1ccco1 + [H]; 401.8
C-C: [CH]=C + O=C(O)C[CH]OCC=Cc1ccco1; 408.2
C-C: [CH2]OC(C=C)CC(=O)O + [CH]=Cc1ccco1; 418.8
C-H: C=CC(CC(=O)O)OCC=[C]c1ccco1 + [H]; 436.8
C-H: C=[C]C(CC(=O)O)OCC=Cc1ccco1 + [H]; 454.6
C-O: C=CC(C[C]=O)OCC=Cc1ccco1 + [OH]; 456.0
O-H: C=CC(CC([O])=O)OCC=Cc1ccco1 + [H]; 457.0
C-H: C=CC(CC(=O)O)OC[C]=Cc1ccco1 + [H]; 463.5
C-H: [CH]=CC(CC(=O)O)OCC=Cc1ccco1 + [H]; 466.1
C-H: C=CC(CC(=O)O)OCC=Cc1cc[c]o1 + [H]; 501.0
C-H: C=CC(CC(=O)O)OCC=Cc1c[c]co1 + [H]; 501.6
C-H: C=CC(CC(=O)O)OCC=Cc1[c]cco1 + [H]; 502.0
C-C: [CH]=CCOC(C=C)CC(=O)O + [c]1ccco1; 532.7

**O=C(Cl)C1CO1**

C-Cl: O=[C]C1CO1 + [Cl]; 349.2
C-C: O=[C]Cl + [CH]1CO1; 371.7
C-H: O=C(Cl)[C]1CO1 + [H]; 414.3
C-H: O=C(Cl)C1[CH]O1 + [H]; 437.7